Calculated positions (bohr), displacements from the relaxed shape (bohr), forces (hartree/bohr, ±0.00018) and work on the way back, half of force times distance (hartree), distorted molecules. Atoms in the order of the SMILES, hydrogens last

CC(=O)O/C=C/C=C/C=C/C(C)C:

atom x y z dx dy dz Fx Fy Fz work
C1 7.054 8.598 -6.795 0.005 0.032 0.034 0.0023 0.0013 -0.0354 0.0006
C2 7.010 6.128 -5.434 0.040 0.038 0.030 0.0395 -0.0462 0.0034 0.0000
O3 8.867 4.699 -5.144 0.170 0.056 0.075 -0.0475 0.0379 -0.0047 0.0032
O4 4.671 5.585 -4.622 0.055 -0.095 -0.117 -0.0086 -0.0181 0.0207 0.0006
C5 4.209 3.353 -3.108 -0.036 -0.109 0.084 0.0541 0.0191 -0.0355 0.0035
C6 1.879 3.024 -2.283 -0.091 0.057 -0.071 0.0710 -0.1081 0.0390 0.0077
C7 1.512 0.607 -0.852 0.048 -0.069 -0.035 -0.0115 0.0194 0.0009 0.0010
C8 -0.763 0.062 0.313 0.034 -0.044 0.110 0.0225 0.0935 -0.0702 0.0055
C9 -1.238 -2.042 1.570 0.052 0.153 -0.028 -0.0671 -0.1304 0.0687 0.0127
C10 -3.628 -2.871 2.490 -0.096 -0.084 -0.125 0.0481 0.0320 0.0152 0.0046
C11 -4.115 -5.192 4.281 -0.035 -0.033 0.223 0.0566 -0.0166 -0.1856 0.0214
C12 -4.847 -4.581 6.676 0.038 -0.040 -0.085 -0.0436 0.0404 0.1106 0.0063
C13 -6.143 -6.689 2.603 -0.015 0.012 -0.129 -0.0083 -0.0026 0.1169 0.0075
H14 6.463 10.084 -5.517 -0.060 0.004 0.026 0.0017 0.0033 0.0010 0.0000
H15 9.038 8.861 -7.473 0.102 -0.015 0.087 -0.0205 0.0028 0.0058 0.0008
H16 5.675 8.649 -8.500 -0.008 0.099 -0.134 0.0239 -0.0052 0.0307 0.0024
H17 5.966 2.063 -2.925 0.089 -0.185 0.121 -0.0377 0.0250 -0.0023 0.0041
H18 0.456 4.188 -2.420 -0.002 -0.132 0.050 -0.0709 0.0644 -0.0134 0.0045
H19 3.204 -0.640 -0.715 0.188 0.006 -0.125 -0.0191 0.0082 0.0013 0.0019
H20 -2.372 1.419 0.003 -0.016 -0.002 0.019 0.0189 -0.0120 0.0050 0.0001
H21 0.173 -3.549 1.724 -0.106 -0.048 -0.088 0.0056 0.0107 0.0013 0.0006
H22 -5.103 -1.425 2.328 -0.003 0.050 -0.070 -0.0041 -0.0084 0.0014 0.0003
H23 -2.280 -6.312 4.060 0.066 -0.031 -0.064 -0.0222 0.0116 0.0138 0.0014
H24 -3.512 -3.516 7.871 -0.091 -0.027 0.118 0.0024 -0.0029 -0.0124 0.0008
H25 -6.605 -3.389 6.755 -0.006 0.003 0.005 0.0118 -0.0124 -0.0042 0.0001
H26 -5.219 -6.262 7.753 0.068 0.002 -0.063 -0.0072 -0.0101 0.0079 0.0005
H27 -6.523 -8.428 3.740 -0.014 0.017 -0.020 -0.0027 0.0072 -0.0094 -0.0002
H28 -5.604 -7.294 0.875 -0.033 -0.109 0.066 0.0196 -0.0059 -0.0574 0.0019
H29 -7.852 -5.584 2.756 0.033 0.043 0.118 -0.0071 0.0022 -0.0130 0.0008

Sum of the work: 0.0946 hartree. Energy above the relaxed shape: 0.0910 hartree

C#C[C@H]1CC[C@H](C(N)=O)CC1:

atom x y z dx dy dz Fx Fy Fz work
C1 1.517 -7.947 0.410 -0.018 0.004 -0.023 0.0008 -0.0429 0.0096 0.0002
C2 1.402 -5.744 -0.070 -0.068 -0.024 -0.047 0.0036 0.0373 -0.0029 0.0005
C3 1.333 -2.961 -0.547 -0.002 0.047 -0.013 -0.0040 -0.0391 0.0046 0.0009
C4 -1.226 -2.277 -1.538 0.031 -0.006 0.057 -0.0100 0.0182 -0.0344 0.0012
C5 -1.409 0.570 -2.067 -0.018 0.017 0.063 0.0169 0.0004 -0.0482 0.0017
C6 -0.783 2.142 0.182 0.013 0.040 -0.056 -0.0147 -0.0077 0.0362 0.0013
C7 -0.750 4.914 -0.445 0.040 0.022 -0.028 -0.0403 -0.0317 0.0322 0.0016
N8 -2.516 6.319 0.756 0.015 -0.015 -0.048 -0.0128 -0.0001 0.0150 0.0005
O9 0.643 5.716 -1.980 -0.027 -0.064 -0.026 0.0434 0.0311 -0.0440 0.0010
C10 1.760 1.348 1.249 -0.025 -0.008 -0.058 0.0081 0.0069 0.0266 0.0009
C11 1.859 -1.478 1.806 -0.061 -0.011 -0.042 0.0310 0.0027 0.0160 0.0013
H12 1.599 -9.953 0.863 -0.010 -0.034 0.043 -0.0009 0.0193 -0.0051 0.0004
H13 2.776 -2.598 -1.953 0.011 -0.046 0.006 0.0026 0.0057 -0.0047 0.0001
H14 -1.669 -3.329 -3.277 -0.033 0.016 0.034 0.0044 0.0037 0.0034 0.0000
H15 -2.712 -2.764 -0.274 -0.010 0.041 -0.055 -0.0089 -0.0075 0.0185 0.0006
H16 -3.260 1.076 -2.846 -0.002 0.026 0.001 0.0005 -0.0028 0.0037 0.0000
H17 -0.012 1.116 -3.646 0.011 0.047 -0.058 -0.0176 -0.0094 0.0221 0.0010
H18 -2.275 1.732 1.653 -0.028 0.008 -0.010 0.0131 0.0058 -0.0100 0.0001
H19 -3.655 5.603 2.121 -0.004 -0.014 -0.028 0.0084 0.0029 -0.0090 -0.0001
H20 -2.575 8.170 0.420 -0.037 -0.034 -0.065 0.0001 0.0074 -0.0014 0.0001
H21 3.221 1.874 -0.106 0.000 -0.014 -0.033 0.0009 -0.0007 -0.0003 0.0000
H22 2.190 2.373 3.067 0.018 -0.053 0.040 -0.0050 -0.0060 -0.0189 0.0003
H23 0.564 -2.009 3.321 0.012 -0.029 0.011 -0.0045 0.0013 -0.0024 0.0001
H24 3.780 -1.986 2.550 -0.003 -0.013 -0.012 -0.0151 0.0053 -0.0070 0.0000

Sum of the work: 0.0136 hartree. Energy above the relaxed shape: 0.0136 hartree

C#C[C@@H](O)CC(=O)CCCl:

atom x y z dx dy dz Fx Fy Fz work
C1 -2.059 -1.478 7.548 0.032 0.032 -0.004 -0.0194 0.0019 0.0408 0.0004
C2 -1.091 -1.918 5.566 0.029 -0.101 0.048 0.0126 0.0073 -0.0409 0.0012
C3 0.051 -2.057 3.007 0.002 0.029 -0.019 0.0057 -0.0092 0.0241 0.0004
O4 -0.725 -4.393 1.983 0.003 0.021 0.019 0.0142 -0.0041 -0.0254 0.0003
C5 -0.699 0.145 1.318 0.001 0.013 -0.020 0.0012 -0.0035 0.0125 0.0001
C6 0.624 0.059 -1.158 0.047 0.028 0.053 -0.0213 0.0112 -0.0225 0.0009
O7 1.843 -1.726 -1.856 -0.045 0.019 -0.013 0.0168 -0.0182 -0.0011 0.0005
C8 0.148 2.255 -2.948 0.010 0.004 -0.001 -0.0152 -0.0148 -0.0083 0.0001
C9 1.470 1.947 -5.497 -0.001 0.013 -0.042 -0.0002 -0.0117 0.0218 0.0005
Cl10 0.823 4.568 -7.386 -0.090 -0.062 0.017 -0.0010 0.0119 -0.0101 0.0004
H11 -2.946 -1.300 9.375 -0.004 -0.023 0.023 0.0062 0.0001 -0.0114 0.0001
H12 2.118 -2.052 3.358 0.014 0.016 0.096 -0.0070 0.0013 -0.0082 0.0004
H13 0.271 -4.597 0.413 0.009 0.009 -0.036 -0.0124 0.0024 0.0193 0.0004
H14 -2.732 0.120 1.029 0.013 0.005 -0.026 -0.0029 -0.0011 -0.0029 0.0000
H15 -0.278 1.936 2.193 -0.038 0.009 -0.056 0.0019 0.0076 0.0069 0.0002
H16 -1.930 2.500 -3.256 -0.035 0.022 -0.031 0.0151 -0.0041 0.0041 0.0004
H17 0.746 3.899 -1.984 -0.030 -0.068 0.014 0.0078 0.0237 0.0074 0.0009
H18 3.512 1.758 -5.245 0.014 -0.005 -0.030 -0.0055 0.0004 -0.0030 0.0000
H19 0.717 0.279 -6.414 -0.068 -0.014 0.059 0.0034 -0.0011 -0.0033 0.0002

Sum of the work: 0.0074 hartree. Energy above the relaxed shape: 0.0075 hartree